# Electron affinities of radicals (computed, gas phase, 298.15 K, from a machine-learned potential, ±0.6 kcal/mol)

radical	anion	electron affinity (kcal/mol)
CCCNC(=O)[C](N)SC	CCCNC(=O)[C-](N)SC	28.6
CCc1cc(C[NH])c(Cl)cc1Cl	CCc1cc(C[NH-])c(Cl)cc1Cl	31.1
CN=C([NH])CC(C)(C)C	CN=C([NH-])CC(C)(C)C	47.2
[CH2]C(=O)NCOc1cccc(N(C)C)c1	[CH2-]C(=O)NCOc1cccc(N(C)C)c1	47.5
CC[CH]C(=O)c1cccc(CO)c1	CC[CH-]C(=O)c1cccc(CO)c1	48.3
[CH2]C(=O)OC(C=C)CCO	C=CC(CCO)OC([CH2-])=O	51.7
C=CC(CC[O])OC(C)=O	C=CC(CC[O-])OC(C)=O	53.2
CCCC(=O)c1cccc(C[O])c1	CCCC(=O)c1cccc(C[O-])c1	55.7
CC(C)(C)CC([O])=CC(F)F	CC(C)(C)CC([O-])=CC(F)F	61.5
CC(C)[CH]C(=O)OC(=O)CC(N)=O	CC(C)[CH-]C(=O)OC(=O)CC(N)=O	61.9
CCC[N]C(=O)C(N)SC	CCC[N-]C(=O)C(N)SC	69.0
CC(C)CC(=O)OC(=O)[CH]C(N)=O	CC(C)CC(=O)OC(=O)[CH-]C(N)=O	73.5
CC(=O)[N]COc1cccc(N(C)C)c1	CC(=O)[N-]COc1cccc(N(C)C)c1	74.8
CC(C)CC(=O)OC(=O)CC([NH])=O	CC(C)CC(=O)OC(=O)CC([NH-])=O	79.5